Bond strengths, calculated (gas phase, 298.15 K, ±0.02 eV):

c1ccc(COC23CNCCC2CCSC3)cc1:

| bond | radicals formed | bond dissociation enthalpy (eV) |
| --- | --- | --- |
| C-O | benzyl radical ([CH2]c1ccccc1) + [O]C12CNCCC1CCSC2 | 3.029 |
| C-H | [CH](OC12CNCCC1CCSC2)c1ccccc1 + hydrogen atom ([H]) | 3.556 |
| C-O | [O]Cc1ccccc1 + C1CC2CCSC[C]2CN1 | 3.682 |
| C-H | [CH]1SCCC2CCNCC12OCc1ccccc1 + hydrogen atom ([H]) | 3.966 |
| C-H | [CH]1NCCC2CCSCC12OCc1ccccc1 + hydrogen atom ([H]) | 4.001 |
| C-H | [CH]1CC2CCSCC2(OCc2ccccc2)CN1 + hydrogen atom ([H]) | 4.027 |
| C-H | [CH]1CC2CCNCC2(OCc2ccccc2)CS1 + hydrogen atom ([H]) | 4.062 |
| N-H | c1ccc(COC23C[N]CCC2CCSC3)cc1 + hydrogen atom ([H]) | 4.124 |
| C-H | [CH]1CSCC2(OCc3ccccc3)CNCCC12 + hydrogen atom ([H]) | 4.216 |
| C-H | c1ccc(COC23CNCC[C]2CCSC3)cc1 + hydrogen atom ([H]) | 4.239 |
| C-C | phenyl radical ([c]1ccccc1) + [CH2]OC12CNCCC1CCSC2 | 4.264 |
| C-H | [CH]1CNCC2(OCc3ccccc3)CSCCC12 + hydrogen atom ([H]) | 4.343 |
| C-H | [c]1ccccc1COC12CNCCC1CCSC2 + hydrogen atom ([H]) | 4.884 |
| C-H | [c]1cccc(COC23CNCCC2CCSC3)c1 + hydrogen atom ([H]) | 4.887 |
| C-H | [c]1ccc(COC23CNCCC2CCSC3)cc1 + hydrogen atom ([H]) | 4.896 |

O=C(CO)C(O)c1ccccc1:

| bond | radicals formed | bond dissociation enthalpy (eV) |
| --- | --- | --- |
| C-C | O=[C]CO + O[CH]c1ccccc1 | 3.119 |
| C-H | O=C(CO)[C](O)c1ccccc1 + hydrogen atom ([H]) | 3.230 |
| C-O | O=C([CH]c1ccccc1)CO + hydroxyl radical ([OH]) | 3.416 |
| C-H | O=C([CH]O)C(O)c1ccccc1 + hydrogen atom ([H]) | 3.494 |
| C-C | O=C([CH]O)CO + phenyl radical ([c]1ccccc1) | 3.667 |
| C-C | O=[C]C(O)c1ccccc1 + [CH2]O | 3.692 |
| C-O | [CH2]C(=O)C(O)c1ccccc1 + hydroxyl radical ([OH]) | 3.848 |
| O-H | [O]C(C(=O)CO)c1ccccc1 + hydrogen atom ([H]) | 4.650 |
| O-H | [O]CC(=O)C(O)c1ccccc1 + hydrogen atom ([H]) | 4.673 |
| C-H | O=C(CO)C(O)c1[c]cccc1 + hydrogen atom ([H]) | 4.888 |
| C-H | O=C(CO)C(O)c1c[c]ccc1 + hydrogen atom ([H]) | 4.892 |
| C-H | O=C(CO)C(O)c1cc[c]cc1 + hydrogen atom ([H]) | 4.904 |

CCCOC[N+](=O)[O-]:

| bond | radicals formed | bond dissociation enthalpy (eV) |
| --- | --- | --- |
| C-N | [CH2]OCCC + O=[N+][O-] | 2.563 |
| C-O | CCC[O] + [CH2][N+](=O)[O-] | 3.779 |
| C-O | [CH2]CC + [O]C[N+](=O)[O-] | 3.835 |
| C-C | ethyl radical ([CH2]C) + [CH2]OC[N+](=O)[O-] | 3.882 |
| C-C | methyl radical ([CH3]) + [CH2]COC[N+](=O)[O-] | 3.942 |
| C-H | CCCO[CH][N+](=O)[O-] + hydrogen atom ([H]) | 4.062 |
| C-H | CC[CH]OC[N+](=O)[O-] + hydrogen atom ([H]) | 4.222 |
| C-H | C[CH]COC[N+](=O)[O-] + hydrogen atom ([H]) | 4.334 |
| C-H | [CH2]CCOC[N+](=O)[O-] + hydrogen atom ([H]) | 4.411 |